## Bond dissociation enthalpies, computed (gas phase, 298.15 K, some bonds left out, ±0.02 eV)

### COCC=CC(O)S(C)=O

bond,radicals formed,bond dissociation enthalpy (eV)
C-H,COCC=[C]C(O)S(C)=O + [H],4.816
C-H,COC[C]=CC(O)S(C)=O + [H],4.795
C-H,[CH2]S(=O)C(O)C=CCOC + [H],4.411
C-C,[CH2]OC + [CH]=CC(O)S(C)=O,4.263
C-C,[CH]=CCOC + CS(=O)[CH]O,4.219
C-H,[CH2]OCC=CC(O)S(C)=O + [H],4.164
C-O,COCC=C[CH]S(C)=O + [OH],3.649
C-O,[CH3] + CS(=O)C(O)C=CC[O],3.607
C-H,COCC=C[C](O)S(C)=O + [H],3.509
C-H,CO[CH]C=CC(O)S(C)=O + [H],3.418
C-O,C[O] + [CH2]C=CC(O)S(C)=O,3.020
C-S,COCC=CC(O)[S]=O + [CH3],2.463
C-S,COCC=C[CH]O + C[S]=O,1.521

### CS(=O)(=O)OCN

bond,radicals formed,bond dissociation enthalpy (eV)
C-H,[CH2]S(=O)(=O)OCN + [H],4.559
N-H,CS(=O)(=O)OC[NH] + [H],4.526
C-H,CS(=O)(=O)O[CH]N + [H],4.263
C-N,[CH2]OS(C)(=O)=O + [NH2],3.991
C-O,CS([O])(=O)=O + [CH2]N,3.742
O-S,C[S](=O)=O + NC[O],3.513
C-S,[CH3] + NCO[S](=O)=O,3.377

### C#CCc1cccc(C=[N+]=[N-])c1

bond,radicals formed,bond dissociation enthalpy (eV)
C-H,[C]#CCc1cccc(C=[N+]=[N-])c1 + [H],5.779
C-H,C#CCc1[c]ccc(C=[N+]=[N-])c1 + [H],4.927
C-H,C#CCc1cc[c]c(C=[N+]=[N-])c1 + [H],4.917
C-H,C#CCc1c[c]cc(C=[N+]=[N-])c1 + [H],4.885
C-H,C#CCc1[c]c(C=[N+]=[N-])ccc1 + [H],4.877
C-C,[C]#C + [CH2]c1cccc(C=[N+]=[N-])c1,4.842
C-C,C#CCc1c[c]ccc1 + [CH]=[N+]=[N-],4.487
C-H,C#CCc1cccc([C]=[N+]=[N-])c1 + [H],4.083
C-C,C#C[CH2] + [N-]=[N+]=Cc1c[c]ccc1,3.924
C-H,C#C[CH]c1cccc(C=[N+]=[N-])c1 + [H],3.424

### C=CCCC(=O)OC(C=C)CC#N

bond,radicals formed,bond dissociation enthalpy (eV)
C-C,[CH2]C(C=C)OC(=O)CCC=C + [C]#N,5.295
C-H,[CH]=CC(CC#N)OC(=O)CCC=C + [H],4.867
C-H,[CH]=CCCC(=O)OC(C=C)CC#N + [H],4.792
C-H,C=[C]C(CC#N)OC(=O)CCC=C + [H],4.775
C-H,C=[C]CCC(=O)OC(C=C)CC#N + [H],4.679
C-O,C=CCC[C]=O + C=CC([O])CC#N,4.428
C-C,C=CCCC(=O)O[CH]CC#N + [CH]=C,4.390
C-C,[CH]=C + [CH2]CC(=O)OC(C=C)CC#N,4.382
C-C,[CH2]CC=C + C=CC(CC#N)O[C]=O,4.155
C-H,C=CC[CH]C(=O)OC(C=C)CC#N + [H],4.154
C-H,C=CCCC(=O)OC([CH]C#N)C=C + [H],4.126
C-H,C=C[CH]CC(=O)OC(C=C)CC#N + [H],3.761
C-H,C=CCCC(=O)O[C](C=C)CC#N + [H],3.740
C-O,C=CCCC([O])=O + C=C[CH]CC#N,3.331
C-C,[CH2]C=C + [CH2]C(=O)OC(C=C)CC#N,3.131
C-C,C=C[CH]OC(=O)CCC=C + [CH2]C#N,2.943

### c1cc(OC2CCC3CCCCNC32)nnn1

bond,radicals formed,bond dissociation enthalpy (eV)
C-H,[c]1cnnnc1OC1CCC2CCCCNC21 + [H],4.896
C-H,[c]1cc(OC2CCC3CCCCNC32)nnn1 + [H],4.735
C-O,[c]1ccnnn1 + [O]C1CCC2CCCCNC12,4.553
C-H,c1cc(O[C]2CCC3CCCCNC23)nnn1 + [H],4.357
C-H,[CH]1CC(Oc2ccnnn2)C2NCCCCC12 + [H],4.328
C-H,[CH]1CC2CCCCNC2C1Oc1ccnnn1 + [H],4.291
C-H,[CH]1CCC2CCC(Oc3ccnnn3)C2NC1 + [H],4.211
C-H,[CH]1CCCNC2C1CCC2Oc1ccnnn1 + [H],4.170
C-H,[CH]1CCNC2C(C1)CCC2Oc1ccnnn1 + [H],4.152
N-H,c1cc(OC2CCC3CCCC[N]C32)nnn1 + [H],4.117
C-H,c1cc(OC2CC[C]3CCCCNC32)nnn1 + [H],4.109
C-H,[CH]1CCCC2CCC(Oc3ccnnn3)C2N1 + [H],3.969
C-H,c1cc(OC2CCC3CCCCN[C]32)nnn1 + [H],3.636
C-O,[O]c1ccnnn1 + [CH]1CCC2CCCCNC12,3.313

### C=Cc1ccc(B(O)O)c(C)c1C(C)=O

bond,radicals formed,bond dissociation enthalpy (eV)
B-O,C=Cc1ccc([B]O)c(C)c1C(C)=O + [OH],6.335
C-B,C=Cc1cc[c]c(C)c1C(C)=O + O[B]O,4.970
C-H,C=Cc1[c]cc(B(O)O)c(C)c1C(C)=O + [H],4.896
O-H,C=Cc1ccc(B([O])O)c(C)c1C(C)=O + [H],4.878
C-C,[CH]=C + CC(=O)c1[c]ccc(B(O)O)c1C,4.859
C-H,[CH]=Cc1ccc(B(O)O)c(C)c1C(C)=O + [H],4.793
C-H,C=Cc1c[c]c(B(O)O)c(C)c1C(C)=O + [H],4.761
C-H,C=[C]c1ccc(B(O)O)c(C)c1C(C)=O + [H],4.395
C-C,C=Cc1ccc(B(O)O)[c]c1C(C)=O + [CH3],4.269
C-H,[CH2]C(=O)c1c(C=C)ccc(B(O)O)c1C + [H],4.162
C-C,C=Cc1[c]c(C)c(B(O)O)cc1 + C[C]=O,3.926
C-H,[CH2]c1c(B(O)O)ccc(C=C)c1C(C)=O + [H],3.875
C-C,C=Cc1ccc(B(O)O)c(C)c1[C]=O + [CH3],3.555

### NN(CCO)C(F)(F)c1nc(Cc2ncccc2C=NO)ns1

bond,radicals formed,bond dissociation enthalpy (eV)
C-H,NN(CCO)C(F)(F)c1nc(Cc2nc[c]cc2C=NO)ns1 + [H],4.935
C-C,NN(CCO)C(F)(F)c1nc(Cc2[c]cccn2)ns1 + [CH]=NO,4.908
C-H,NN(CCO)C(F)(F)c1nc(Cc2ncc[c]c2C=NO)ns1 + [H],4.881
C-H,NN(CCO)C(F)(F)c1nc(Cc2n[c]ccc2C=NO)ns1 + [H],4.676
C-F,NN(CCO)[C](F)c1nc(Cc2ncccc2C=NO)ns1 + [F],4.674
O-H,NN(CC[O])C(F)(F)c1nc(Cc2ncccc2C=NO)ns1 + [H],4.587
C-C,NN(CCO)[C](F)F + ON=Cc1cccnc1Cc1n[c]sn1,4.561
C-H,NN(CCO)C(F)(F)c1nc(Cc2ncccc2[C]=NO)ns1 + [H],4.496
C-C,NN(CCO)C(F)(F)c1n[c]ns1 + [CH2]c1ncccc1C=NO,4.292
C-H,NN([CH]CO)C(F)(F)c1nc(Cc2ncccc2C=NO)ns1 + [H],4.112
C-O,[CH2]CN(N)C(F)(F)c1nc(Cc2ncccc2C=NO)ns1 + [OH],4.110
C-H,NN(C[CH]O)C(F)(F)c1nc(Cc2ncccc2C=NO)ns1 + [H],4.086
C-C,[CH2]c1nsc(C(F)(F)N(N)CCO)n1 + ON=Cc1[c]nccc1,3.979
C-H,NN(CCO)C(F)(F)c1nc([CH]c2ncccc2C=NO)ns1 + [H],3.809
N-H,[NH]N(CCO)C(F)(F)c1nc(Cc2ncccc2C=NO)ns1 + [H],3.733
O-H,NN(CCO)C(F)(F)c1nc(Cc2ncccc2C=N[O])ns1 + [H],3.705
C-C,[CH2]N(N)C(F)(F)c1nc(Cc2ncccc2C=NO)ns1 + [CH2]O,3.588
C-N,N[N]CCO + ON=Cc1cccnc1Cc1nsc([C](F)F)n1,3.117
C-N,N[N]C(F)(F)c1nc(Cc2ncccc2C=NO)ns1 + [CH2]CO,3.048
N-N,[NH2] + OCC[N]C(F)(F)c1nc(Cc2ncccc2C=NO)ns1,2.991
N-O,[N]=Cc1cccnc1Cc1nsc(C(F)(F)N(N)CCO)n1 + [OH],2.795